Enthalpies of isomers (calculated, isolated molecules, 298.15 K, ±0.2 kcal/mol)

C11H19BrClNO4S2

isomer	ΔH relative to the lowest isomer listed (kcal/mol)
COC(=O)CC(C)(C)[C@H]1N[C@@H](S(C)(=O)=O)[C@@H](Cl)[C@H](Br)S1	0.0
COC(=O)CC(C)(C)[C@H]1N[C@H](S(C)(=O)=O)[C@@H](Cl)[C@@H](Br)S1	2.4
COC(=O)CC(C)(C)[C@H]1N[C@H](S(C)(=O)=O)[C@H](Cl)[C@@H](Br)S1	3.6
COC(=O)CC(C)(C)[C@H]1N[C@H](S(C)(=O)=O)[C@H](Cl)[C@H](Br)S1	4.3

C9H16

isomer	ΔH relative to the lowest isomer listed (kcal/mol)
CC/C=C/C=C/C(C)C	0.0
CC/C=C/C=C\C(C)C	1.2
CC/C=C\C=C\C(C)C	1.3
CC/C=C\C=C/C(C)C	2.7